Vibrations, calculated (gas phase, harmonic)

Nc1ccc2c(/N=C(\Cl)[C@@H]3CCOC3)cccc2c1, C15H15ClN2O:

Harmonic vibrations (cm^-1): 16, 44, 54, 59, 97, 113, 137, 147, 189, 254, 262, 283, 289, 299, 340, 371, 420, 442, 460, 511, 514, 532, 560, 607, 613, 640, 659, 668, 718, 732, 749, 761, 798, 822, 830, 842, 862, 868, 895, 922, 930, 935, 964, 979, 992, 1010, 1022, 1054, 1085, 1098, 1117, 1119, 1147, 1180, 1189, 1198, 1219, 1230, 1249, 1252, 1275, 1293, 1311, 1326, 1351, 1383, 1385, 1401, 1417, 1420, 1473, 1488, 1507, 1520, 1533, 1559, 1628, 1644, 1661, 1683, 1746, 3005, 3044, 3076, 3102, 3109, 3126, 3147, 3163, 3170, 3177, 3186, 3192, 3204, 3567, 3670
Zero-point energy: 172.0 kcal/mol
Entropy at 298.15 K (vibrations below 60 cm^-1 counted as 60): 543.1 J/(mol K)
Rotational constants (GHz): 0.537, 0.248, 0.201

CC[P@@H]CP(C)C, C5H14P2:

Harmonic vibrations (cm^-1): 42, 61, 85, 147, 184, 197, 212, 225, 235, 274, 286, 358, 616, 656, 692, 704, 724, 738, 778, 820, 841, 865, 914, 942, 965, 999, 1049, 1074, 1115, 1168, 1273, 1286, 1314, 1329, 1416, 1423, 1466, 1468, 1476, 1480, 1482, 1508, 1510, 2373, 3017, 3022, 3024, 3035, 3038, 3075, 3088, 3110, 3111, 3112, 3115, 3124, 3128
Zero-point energy: 112.6 kcal/mol
Entropy at 298.15 K (vibrations below 60 cm^-1 counted as 60): 433.0 J/(mol K)
Rotational constants (GHz): 3.282, 0.810, 0.792

BrCO[SiH2]c1ccncc1, C6H8BrNOSi:

Harmonic vibrations (cm^-1): 18, 33, 74, 93, 174, 194, 289, 340, 368, 398, 503, 600, 643, 678, 706, 752, 756, 761, 811, 896, 902, 951, 970, 987, 1005, 1006, 1098, 1104, 1156, 1165, 1237, 1245, 1273, 1333, 1350, 1433, 1514, 1522, 1577, 1632, 2277, 2291, 3086, 3168, 3171, 3181, 3184, 3188
Zero-point energy: 81.6 kcal/mol
Entropy at 298.15 K (vibrations below 60 cm^-1 counted as 60): 434.0 J/(mol K)
Rotational constants (GHz): 1.439, 0.455, 0.388

CN[C@@H](/C=N/O)[Si](C)(C)c1nn[nH]n1, C6H14N6OSi:

Harmonic vibrations (cm^-1): 19, 36, 54, 75, 92, 102, 135, 146, 155, 162, 174, 188, 197, 220, 259, 266, 299, 336, 381, 385, 450, 458, 608, 641, 683, 709, 732, 744, 765, 786, 804, 829, 841, 878, 937, 969, 1010, 1023, 1040, 1054, 1117, 1129, 1159, 1167, 1168, 1225, 1228, 1273, 1277, 1286, 1292, 1332, 1399, 1430, 1454, 1458, 1462, 1466, 1472, 1489, 1499, 1504, 1527, 1689, 3005, 3033, 3034, 3034, 3084, 3119, 3120, 3122, 3123, 3128, 3128, 3514, 3657, 3845
Zero-point energy: 138.8 kcal/mol
Entropy at 298.15 K (vibrations below 60 cm^-1 counted as 60): 552.6 J/(mol K)
Rotational constants (GHz): 0.799, 0.432, 0.344

CN[C@@H](/C=N\O)[Si](C)(C)c1nn[nH]n1, C6H14N6OSi:

Harmonic vibrations (cm^-1): 19, 43, 71, 84, 102, 108, 138, 147, 156, 170, 182, 193, 199, 220, 257, 290, 327, 374, 398, 427, 459, 527, 612, 665, 691, 706, 731, 743, 746, 777, 811, 833, 861, 872, 904, 921, 1006, 1024, 1057, 1077, 1128, 1136, 1164, 1166, 1169, 1222, 1228, 1277, 1287, 1296, 1304, 1327, 1381, 1397, 1455, 1456, 1458, 1463, 1472, 1489, 1499, 1513, 1536, 1693, 2979, 3033, 3035, 3040, 3073, 3115, 3122, 3122, 3127, 3133, 3160, 3509, 3658, 3847
Zero-point energy: 139.2 kcal/mol
Entropy at 298.15 K (vibrations below 60 cm^-1 counted as 60): 543.3 J/(mol K)
Rotational constants (GHz): 0.800, 0.442, 0.402